Calculated reaction energies (isolated molecules, 298.15 K, ±0.6 kcal/mol):

reaction	type	ΔH (kcal/mol)
CC#CCCC(O)C(N)=O -> CC#CCC=CC(N)=O + water (O)	reverse of the addition of water to the C=C bond	10.8
CC#CCC1CC=CCC1C(N)=O -> CC#CCC=CC(N)=O + 1,3-butadiene (C=CC=C)	reverse of the Diels-Alder reaction with 1,3-butadiene	40.6
CC#CC(Cl)C=CC(N)=O + hydrogen chloride (Cl) -> CC#CCC=CC(N)=O + chlorine (ClCl)	reverse of the chlorination of a saturated carbon	25.5
CC#CCCCC(N)=O -> CC#CCC=CC(N)=O + hydrogen ([H][H])	reverse of the hydrogenation of the C=C bond	28.6
CC=CC(CC)N=O -> CC#CC(CC)N=O + hydrogen ([H][H])	reverse of the hydrogenation of the C#C bond to C=C	40.4
CC#CC(CCCl)N=O + hydrogen chloride (Cl) -> CC#CC(CC)N=O + chlorine (ClCl)	reverse of the chlorination of a saturated carbon	28.2
CC#CC + CCCN=O -> CC#CC(CC)N=O + methane (C)	reverse of the exchange of groups with methane	-2.5
ethane (CC) + CC#CC(C)N=O -> CC#CC(CC)N=O + methane (C)	reverse of the exchange of groups with methane	-2.9
ethane (CC) + CC1CCOC1=O -> CCC1CCOC1=O + methane (C)	reverse of the exchange of groups with methane	-2.7
CCC1(Cl)CCOC1=O + hydrogen chloride (Cl) -> CCC1CCOC1=O + chlorine (ClCl)	reverse of the chlorination of a saturated carbon	29.2
O=C1OCCC1CCCl + hydrogen chloride (Cl) -> CCC1CCOC1=O + chlorine (ClCl)	reverse of the chlorination of a saturated carbon	28.9
CN=C(C)C1COCO1 + water (O) -> CC(=O)C1COCO1 + methylamine (CN)	reverse of the imine formation with methylamine	1.1
ethane (CC) + O=CC1COCO1 -> CC(=O)C1COCO1 + methane (C)	reverse of the exchange of groups with methane	-10.8
CC(O)(O)C1COCO1 -> CC(=O)C1COCO1 + water (O)	reverse of the hydration of the carbonyl group	7.5
CC(=NO)C1COCO1 + water (O) -> CC(=O)C1COCO1 + hydroxylamine (NO)	reverse of the oxime formation	11.4
CCC(N)C(N)Cl + hydrogen chloride (Cl) -> CCC(N)CN + chlorine (ClCl)	reverse of the chlorination of a saturated carbon	35.8
ethane (CC) + CC(N)CN -> CCC(N)CN + methane (C)	reverse of the exchange of groups with methane	-1.9
NCC(N)CCCl + hydrogen chloride (Cl) -> CCC(N)CN + chlorine (ClCl)	reverse of the chlorination of a saturated carbon	30.1
COCC(Cl)ON=O + hydrogen chloride (Cl) -> COCCON=O + chlorine (ClCl)	reverse of the chlorination of a saturated carbon	30.1
CCON=O + dimethyl ether (COC) -> COCCON=O + methane (C)	reverse of the exchange of groups with methane	-4.6
COCCO + O=NO -> COCCON=O + water (O)	reverse of the hydrolysis of the nitrite	-3.8
COC(Cl)CON=O + hydrogen chloride (Cl) -> COCCON=O + chlorine (ClCl)	reverse of the chlorination of a saturated carbon	33.9
C=CNC(C=C)CCC -> C=CCC(C=C)NC=C + hydrogen ([H][H])	reverse of the hydrogenation of the C=C bond	28.7
C=CCC(C=C)NCC -> C=CCC(C=C)NC=C + hydrogen ([H][H])	reverse of the hydrogenation of the C=C bond	23.3
C=CNC(C=C)CC(C)Br -> C=CCC(C=C)NC=C + hydrogen bromide (Br)	reverse of the addition of hydrogen bromide to the C=C bond	19.2
ethylene (C=C) + C=CNC(C=C)CC -> C=CCC(C=C)NC=C + methane (C)	reverse of the exchange of groups with methane	-6.1
CC(C(=O)O)C1CC=CCC1 -> C=CC(C)C(=O)O + 1,3-butadiene (C=CC=C)	reverse of the Diels-Alder reaction with 1,3-butadiene	40.1
C=CCC(=O)O + ethane (CC) -> C=CC(C)C(=O)O + methane (C)	reverse of the exchange of groups with methane	-3.5
CC(Br)C(C)C(=O)O -> C=CC(C)C(=O)O + hydrogen bromide (Br)	reverse of the addition of hydrogen bromide to the C=C bond	19.4
C=CC(CCl)C(=O)O + hydrogen chloride (Cl) -> C=CC(C)C(=O)O + chlorine (ClCl)	reverse of the chlorination of a saturated carbon	27.7
S=C(NBr)NC1(Cl)CC1 + hydrogen chloride (Cl) -> S=C(NBr)NC1CC1 + chlorine (ClCl)	reverse of the chlorination of a saturated carbon	28.1
S=C(NBr)NC1CC1Cl + hydrogen chloride (Cl) -> S=C(NBr)NC1CC1 + chlorine (ClCl)	reverse of the chlorination of a saturated carbon	27.5
CC(C)NC(=S)NBr -> S=C(NBr)NC1CC1 + hydrogen ([H][H])	reverse of the opening of the three-membered ring with hydrogen	40.8
CCCNC(=S)NBr -> S=C(NBr)NC1CC1 + hydrogen ([H][H])	reverse of the opening of the three-membered ring with hydrogen	37.9
hydrogen cyanide (C#N) + Cc1ccc(Cl)o1 -> N#Cc1ccc(Cl)o1 + methane (C)	reverse of the exchange of groups with methane	-3.0
N#Cc1cc(Cl)c(Cl)o1 + hydrogen chloride (Cl) -> N#Cc1ccc(Cl)o1 + chlorine (ClCl)	reverse of the chlorination of the aromatic ring	24.3
NC(=O)c1ccc(Cl)o1 -> N#Cc1ccc(Cl)o1 + water (O)	reverse of the addition of water to the C≡N bond	22.8
N#Cc1oc(Cl)cc1[N+](=O)[O-] + water (O) -> N#Cc1ccc(Cl)o1 + nitric acid (O[N+](=O)[O-])	reverse of the nitration of the aromatic ring with nitric acid	21.0
ClC12CCCOC1C2 + hydrogen chloride (Cl) -> C1COC2CC2C1 + chlorine (ClCl)	reverse of the chlorination of a saturated carbon	30.5
CC1CCCOC1 -> C1COC2CC2C1 + hydrogen ([H][H])	reverse of the opening of the three-membered ring with hydrogen	40.7
ClC12CC1CCCO2 + hydrogen chloride (Cl) -> C1COC2CC2C1 + chlorine (ClCl)	reverse of the chlorination of a saturated carbon	31.8
C1CCCOCC1 -> C1COC2CC2C1 + hydrogen ([H][H])	reverse of the opening of the three-membered ring with hydrogen	33.9